Relaxed molecules: computed positions (Å); atoms in the order of the SMILES, hydrogens last

N#CC/C=C\C=C\OC(F)(F)F

Double bonds: C4=C5, C6=C7
Triple bond: N1#C2

Angles: N1–C2–C3 179°, C2–C3–C4 111°, C3–C4–C5 126°, C4–C5–C6 127°, C5–C6–C7 121°, C6–C7–O8 119°, C7–O8–C9 116°, O8–C9–F10 108°, O8–C9–F11 112°, O8–C9–F12 112°, F10–C9–F11 109°, F10–C9–F12 109°, F11–C9–F12 107°

C4=C5 Z: C3 and C6 on the same side
C6=C7 E: C5 and O8 on opposite sides

{"atoms": ["N", "C", "C", "C", "C", "C", "C", "O", "C", "F", "F", "F", "H", "H", "H", "H", "H", "H"],
 "positions": [[3.602, 1.37, -2.915], [3.223, 1.067, -1.866], [2.728, 0.702, -0.535], [1.598, 1.597, -0.107], [0.355, 1.195, 0.194], [-0.147, -0.164, 0.153], [-1.408, -0.439, 0.485], [-1.855, -1.745, 0.432], [-3.147, -1.934, 0.776], [-3.41, -3.218, 0.67], [-3.979, -1.256, -0.015], [-3.394, -1.543, 2.026], [3.562, 0.789, 0.163], [2.435, -0.345, -0.556], [1.831, 2.651, -0.047], [-0.355, 1.956, 0.496], [0.49, -0.982, -0.153], [-2.13, 0.299, 0.801]]}

COCCC(=O)/C=C(\O)c1ccc(N)cc1

Double bonds: C5=O6, C7=C8
Aromatic bonds: C10:C11, C10:C16, C11:C12, C12:C13, C13:C15, C15:C16

Angles: C1–O2–C3 112°, O2–C3–C4 108°, C3–C4–C5 111°, C4–C5–O6 119°, C4–C5–C7 119°, O6–C5–C7 123°, C5–C7–C8 121°, C7–C8–O9 121°, C7–C8–C10 124°, O9–C8–C10 114°, C8–C10–C11 120°, C8–C10–C16 122°, C11–C10–C16 118°, C10–C11–C12 121°, C11–C12–C13 121°, C12–C13–N14 121°, C12–C13–C15 119°, N14–C13–C15 121°, C13–C15–C16 121°, C10–C16–C15 121°

C7=C8 Z: C5 and O9 on the same side

{"atoms": ["C", "O", "C", "C", "C", "O", "C", "C", "O", "C", "C", "C", "C", "N", "C", "C", "H", "H", "H", "H", "H", "H", "H", "H", "H", "H", "H", "H", "H", "H", "H"],
 "positions": [[1.868, -2.108, 3.404], [1.697, -2.096, 2.006], [2.917, -2.311, 1.332], [2.653, -2.275, -0.162], [2.262, -0.888, -0.613], [3.162, -0.091, -0.937], [0.874, -0.531, -0.629], [0.481, 0.724, -1.012], [1.367, 1.628, -1.41], [-0.911, 1.185, -1.038], [-1.244, 2.354, -1.727], [-2.552, 2.806, -1.772], [-3.568, 2.105, -1.116], [-4.888, 2.526, -1.202], [-3.238, 0.94, -0.417], [-1.93, 0.489, -0.381], [0.895, -1.932, 3.851], [2.558, -1.322, 3.724], [2.253, -3.073, 3.746], [3.334, -3.285, 1.614], [3.644, -1.539, 1.605], [3.568, -2.547, -0.688], [1.87, -2.994, -0.4], [0.146, -1.262, -0.321], [2.257, 1.183, -1.33], [-0.465, 2.906, -2.231], [-2.794, 3.707, -2.32], [-5.013, 3.505, -1.398], [-5.488, 2.208, -0.461], [-4.013, 0.391, 0.102], [-1.699, -0.403, 0.183]]}

CC(=O)C[C@@H]1C=C(F)C1

Double bonds: C2=O3, C6=C7

Angles: C1–C2–O3 122°, C1–C2–C4 116°, O3–C2–C4 122°, C2–C4–C5 113°, C4–C5–C6 116°, C4–C5–C9 115°, C6–C5–C9 87°, C5–C6–C7 91°, C6–C7–F8 133°, C6–C7–C9 98°, F8–C7–C9 129°, C5–C9–C7 84°

{"atoms": ["C", "C", "O", "C", "C", "C", "C", "F", "C", "H", "H", "H", "H", "H", "H", "H", "H", "H"],
 "positions": [[-2.766, -0.135, 0.944], [-1.488, -0.589, 0.284], [-1.471, -1.488, -0.527], [-0.225, 0.139, 0.69], [1.017, -0.396, 0.011], [2.289, 0.417, 0.218], [2.358, 0.685, -1.084], [3.219, 1.374, -1.824], [1.137, -0.062, -1.515], [-2.914, 0.933, 0.78], [-3.607, -0.693, 0.546], [-2.698, -0.289, 2.021], [-0.133, 0.081, 1.779], [-0.353, 1.202, 0.461], [1.129, -1.462, 0.202], [2.884, 0.66, 1.084], [0.321, 0.544, -1.908], [1.301, -0.921, -2.16]]}

O=[N+]([O-])C/C=C\c1ccncc1

Double bonds: O1=N2, C5=C6
Aromatic bonds: C7:C8, C7:C12, C8:C9, C9:N10, N10:C11, C11:C12

Angles: O1–N2–O3 125°, O1–N2–C4 117°, O3–N2–C4 118°, N2–C4–C5 109°, C4–C5–C6 126°, C5–C6–C7 128°, C6–C7–C8 119°, C6–C7–C12 123°, C8–C7–C12 117°, C7–C8–C9 119°, C8–C9–N10 124°, C9–N10–C11 117°, N10–C11–C12 124°, C7–C12–C11 119°

C5=C6 Z: C4 and C7 on the same side

{"atoms": ["O", "N", "O", "C", "C", "C", "C", "C", "C", "N", "C", "C", "H", "H", "H", "H", "H", "H", "H", "H"],
 "positions": [[-2.518, 1.914, 2.719], [-1.49, 1.731, 2.09], [-0.811, 2.604, 1.572], [-1.052, 0.306, 1.905], [-1.796, -0.292, 0.755], [-1.258, -0.657, -0.414], [0.144, -0.514, -0.842], [0.764, -1.563, -1.523], [2.084, -1.423, -1.928], [2.813, -0.323, -1.719], [2.208, 0.684, -1.087], [0.893, 0.646, -0.637], [-1.309, -0.193, 2.835], [0.02, 0.326, 1.75], [-2.851, -0.466, 0.921], [-1.91, -1.152, -1.124], [0.228, -2.48, -1.727], [2.581, -2.232, -2.449], [2.802, 1.576, -0.937], [0.46, 1.513, -0.159]]}

C#C[C@@H]1CCC=C[C@@H]1C(C)(C)C

Double bond: C6=C7
Triple bond: C1#C2

Angles: C1–C2–C3 176°, C2–C3–C4 109°, C2–C3–C8 115°, C4–C3–C8 109°, C3–C4–C5 111°, C4–C5–C6 111°, C5–C6–C7 123°, C6–C7–C8 124°, C3–C8–C7 110°, C3–C8–C9 117°, C7–C8–C9 113°, C8–C9–C10 113°, C8–C9–C11 108°, C8–C9–C12 110°, C10–C9–C11 108°, C10–C9–C12 109°, C11–C9–C12 108°

{"atoms": ["C", "C", "C", "C", "C", "C", "C", "C", "C", "C", "C", "C", "H", "H", "H", "H", "H", "H", "H", "H", "H", "H", "H", "H", "H", "H", "H", "H", "H", "H"],
 "positions": [[3.012, -0.464, 0.191], [1.958, 0.042, 0.492], [0.723, 0.684, 0.952], [0.539, 0.409, 2.454], [0.406, -1.083, 2.727], [-0.539, -1.728, 1.759], [-0.976, -1.13, 0.648], [-0.561, 0.253, 0.212], [-0.57, 0.425, -1.332], [0.137, -0.712, -2.07], [-2.03, 0.468, -1.792], [0.085, 1.753, -1.714], [3.926, -0.915, -0.102], [0.849, 1.759, 0.813], [1.377, 0.828, 3.011], [-0.369, 0.924, 2.777], [0.055, -1.245, 3.747], [1.384, -1.564, 2.658], [-0.877, -2.733, 1.982], [-1.678, -1.66, 0.018], [-1.323, 0.956, 0.575], [1.19, -0.772, -1.803], [0.066, -0.543, -3.145], [-0.321, -1.676, -1.853], [-2.077, 0.576, -2.876], [-2.568, -0.441, -1.526], [-2.555, 1.314, -1.345], [-0.042, 1.933, -2.782], [1.154, 1.749, -1.502], [-0.374, 2.587, -1.178]]}

OCc1ccc(C2CCC2)cc1

Aromatic bonds: C3:C4, C3:C12, C4:C5, C5:C6, C6:C11, C11:C12

Angles: O1–C2–C3 113°, C2–C3–C4 120°, C2–C3–C12 121°, C4–C3–C12 119°, C3–C4–C5 121°, C4–C5–C6 121°, C5–C6–C7 121°, C5–C6–C11 118°, C7–C6–C11 121°, C6–C7–C8 120°, C6–C7–C10 120°, C8–C7–C10 87°, C7–C8–C9 88°, C8–C9–C10 88°, C7–C10–C9 88°, C6–C11–C12 121°, C3–C12–C11 121°

{"atoms": ["O", "C", "C", "C", "C", "C", "C", "C", "C", "C", "C", "C", "H", "H", "H", "H", "H", "H", "H", "H", "H", "H", "H", "H", "H", "H"],
 "positions": [[-3.836, 2.53, 0.637], [-2.508, 3.032, 0.566], [-1.479, 1.941, 0.446], [-1.568, 1.0, -0.582], [-0.626, -0.009, -0.7], [0.436, -0.113, 0.206], [1.461, -1.196, 0.079], [1.023, -2.674, -0.084], [2.238, -2.884, -1.012], [2.254, -1.358, -1.244], [0.518, 0.826, 1.229], [-0.43, 1.841, 1.351], [-3.865, 1.887, 1.348], [-2.279, 3.658, 1.433], [-2.492, 3.669, -0.317], [-2.387, 1.065, -1.287], [-0.713, -0.723, -1.508], [2.167, -1.123, 0.909], [0.943, -3.277, 0.818], [0.088, -2.737, -0.64], [2.117, -3.532, -1.877], [3.112, -3.204, -0.446], [1.631, -1.085, -2.096], [3.213, -0.851, -1.324], [1.331, 0.764, 1.942], [-0.347, 2.56, 2.156]]}

CCCC(=S)C(C)=O

Double bonds: C4=S5, C6=O8

Angles: C1–C2–C3 111°, C2–C3–C4 111°, C3–C4–S5 124°, C3–C4–C6 115°, S5–C4–C6 121°, C4–C6–C7 119°, C4–C6–O8 118°, C7–C6–O8 122°

{"atoms": ["C", "C", "C", "C", "S", "C", "C", "O", "H", "H", "H", "H", "H", "H", "H", "H", "H", "H"],
 "positions": [[2.641, -0.876, -0.734], [1.501, -0.029, -0.189], [0.219, -0.229, -1.007], [-0.908, 0.571, -0.433], [-1.357, 2.023, -1.001], [-1.6, -0.048, 0.772], [-2.663, 0.728, 1.493], [-1.271, -1.165, 1.117], [3.552, -0.724, -0.158], [2.853, -0.62, -1.772], [2.389, -1.935, -0.694], [1.305, -0.294, 0.851], [1.771, 1.028, -0.213], [-0.048, -1.285, -0.986], [0.387, 0.084, -2.035], [-2.273, 1.687, 1.83], [-3.492, 0.947, 0.822], [-3.007, 0.138, 2.337]]}

O=CC(=O)CC(=O)c1ccccc1

Double bonds: O1=C2, C3=O4, C6=O7
Aromatic bonds: C8:C9, C8:C13, C9:C10, C10:C11, C11:C12, C12:C13

Angles: O1–C2–C3 122°, C2–C3–O4 119°, C2–C3–C5 117°, O4–C3–C5 125°, C3–C5–C6 109°, C5–C6–O7 119°, C5–C6–C8 119°, O7–C6–C8 122°, C6–C8–C9 122°, C6–C8–C13 118°, C9–C8–C13 120°, C8–C9–C10 120°, C9–C10–C11 120°, C10–C11–C12 120°, C11–C12–C13 120°, C8–C13–C12 120°

{"atoms": ["O", "C", "C", "O", "C", "C", "O", "C", "C", "C", "C", "C", "C", "H", "H", "H", "H", "H", "H", "H", "H"],
 "positions": [[-3.16, -0.881, 1.618], [-3.04, -1.951, 1.077], [-1.676, -2.562, 0.79], [-1.602, -3.747, 0.57], [-0.498, -1.627, 0.834], [-0.596, -0.665, -0.338], [-1.479, -0.813, -1.161], [0.399, 0.432, -0.45], [1.449, 0.574, 0.458], [2.357, 1.618, 0.317], [2.218, 2.52, -0.73], [1.171, 2.382, -1.639], [0.266, 1.342, -1.502], [-3.892, -2.59, 0.798], [0.423, -2.206, 0.777], [-0.508, -1.061, 1.767], [1.564, -0.122, 1.277], [3.169, 1.723, 1.022], [2.923, 3.332, -0.838], [1.064, 3.086, -2.452], [-0.552, 1.214, -2.196]]}